**Bond lengths and angles of CC(=O)N[C@H]1C[C@]1(N)S[C@@H]1C[C@@H]1C(C)(C)CP(C)C, calculated (isolated molecules, atoms numbered as in the SMILES, hydrogens last)**

bond: length (Å)
C1-C2: 1.509
C2=O3: 1.219
C2-N4: 1.359
N4-C5: 1.421
C5-C6: 1.507
C6-C7: 1.510
C7-N8: 1.437
C7-S9: 1.789
S9-C10: 1.779
C10-C11: 1.512
C11-C12: 1.498
C12-C13: 1.530
C13-C14: 1.530
C13-C15: 1.532
C13-C16: 1.537
C16-P17: 1.855
P17-C18: 1.838
P17-C19: 1.839
C7-C5: 1.503
C12-C10: 1.513

angle: value (degrees)
C1-C2-O3: 122.2
C1-C2-N4: 115.3
O3-C2-N4: 122.5
C2-N4-C5: 121.5
N4-C5-C6: 120.1
N4-C5-C7: 116.7
C6-C5-C7: 60.2
C5-C6-C7: 59.8
C6-C7-N8: 115.4
C6-C7-S9: 118.9
C6-C7-C5: 60.0
N8-C7-S9: 118.8
N8-C7-C5: 115.5
S9-C7-C5: 114.7